Computed vibrations (gas phase, harmonic)

**CC(C)CC[C@@H](Cl)C(C)C, C9H19Cl**

Vibrational wavenumbers, cm⁻¹: 30, 59, 75, 109, 132, 203, 220, 226, 235, 240, 253, 269, 302, 377, 400, 420, 447, 523, 540, 676, 783, 820, 860, 930, 932, 949, 970, 973, 983, 998, 1056, 1076, 1111, 1130, 1147, 1183, 1204, 1219, 1235, 1271, 1290, 1324, 1333, 1360, 1369, 1377, 1389, 1407, 1408, 1412, 1423, 1425, 1478, 1493, 1494, 1498, 1501, 1504, 1511, 1512, 1519, 1520, 3003, 3006, 3015, 3025, 3028, 3029, 3036, 3043, 3064, 3072, 3088, 3096, 3102, 3110, 3111, 3114, 3118, 3122, 3125
Zero-point energy: 166.4 kcal/mol
Entropy at 298.15 K (vibrations below 60 cm^-1 counted as 60): 473.1 J/(mol K)
Rotational constants (GHz): 1.935, 0.496, 0.437

**CC(C)c1nncc(Cl)n1, C6H8ClN3**

Vibrational wavenumbers, cm⁻¹: 34, 111, 152, 160, 227, 258, 298, 302, 339, 427, 453, 483, 616, 663, 696, 822, 864, 919, 929, 940, 981, 1000, 1081, 1102, 1136, 1170, 1205, 1227, 1319, 1355, 1401, 1405, 1419, 1431, 1496, 1499, 1510, 1524, 1551, 1576, 3039, 3040, 3084, 3119, 3121, 3122, 3128, 3219
Zero-point energy: 87.1 kcal/mol
Entropy at 298.15 K (vibrations below 60 cm^-1 counted as 60): 404.6 J/(mol K)
Rotational constants (GHz): 1.876, 0.780, 0.625

**C=CCNC(=S)NCC=C, C7H12N2S**

Vibrational wavenumbers, cm⁻¹: 22, 54, 78, 101, 117, 158, 245, 272, 286, 316, 406, 454, 519, 542, 551, 584, 625, 646, 665, 766, 896, 920, 929, 958, 981, 1002, 1018, 1026, 1043, 1066, 1129, 1179, 1248, 1290, 1317, 1321, 1321, 1367, 1398, 1424, 1444, 1452, 1471, 1491, 1536, 1587, 1694, 1699, 3016, 3038, 3081, 3097, 3148, 3152, 3161, 3163, 3246, 3248, 3590, 3650
Zero-point energy: 116.1 kcal/mol
Entropy at 298.15 K (vibrations below 60 cm^-1 counted as 60): 445.2 J/(mol K)
Rotational constants (GHz): 1.275, 0.914, 0.636